Reaction thermochemistry (computed, gas phase, 298.15 K, from a machine-learned potential, ±4 kJ/mol)

reaction: type; ΔH (kJ/mol)
CSCS(=O)(=O)NCCc1ccccc1 + ClCl -> O=S(=O)(CSCCl)NCCc1ccccc1 + Cl: chlorination of a saturated carbon; -108.4